# Reaction enthalpies from bond strengths (computed, isolated molecules, 298.15 K, bond dissociation enthalpies in kcal/mol, ±0.7 kcal/mol)

CCc1cccc2c1CC1SCCCOC21 + ClCl → Cl + CCc1c(Cl)ccc2c1CC1SCCCOC21
Broken: H-C in CCc1cccc2c1CC1SCCCOC21 112.4, Cl-Cl in ClCl 57.8
Formed: H-Cl in Cl 103.0, C-Cl in CCc1c(Cl)ccc2c1CC1SCCCOC21 96.5
ΔH = 170.2 - 199.5 = -29.3 kcal/mol